Isomers (computed, gas phase, 298.15 K)

C11H13N (±0.2 kcal/mol):

isomer: relative enthalpy (kcal/mol)
C=CC/C=C/C=C/C=C/CC#N: 0.0
C=CC/C=C/C=C\C=C\CC#N: 1.3
C=CC/C=C/C=C/C=C\CC#N: 2.0
C=CC/C=C/C=C\C=C/CC#N: 3.6

C9H8ClNO2 (±0.2 kcal/mol):

O=[N+]([O-])c1ccc([C@H]2C[C@@H]2Cl)cc1: 0.0
O=[N+]([O-])c1ccc([C@H]2C[C@H]2Cl)cc1: 1.3

C17H12N6O (±1 kcal/mol):

O=C(Nc1cnc2ncccc2c1)Nc1cccc2ccnnc12: 0.0
NNc1cc(C(=O)c2ccc3cncnc3c2)c2cncnc2c1: 17.5
N#Cc1c(C(=O)Nc2ccnnc2)cnnc1Cc1ccccc1: 49.9